## Computed enthalpies of homolysis (gas phase, 298.15 K, machine-learned potential, ±0.02 eV)

### CC(=O)Nc1nc(C(C)(C)C)cs1

bond: radicals formed | enthalpy of homolysis (eV)
C-C: C[C](C)c1csc(NC(C)=O)n1 + [CH3] | 3.319
C-N: C[C]=O + CC(C)(C)c1csc([NH])n1 | 3.496
C-C: [CH3] + CC(C)(C)c1csc(N[C]=O)n1 | 3.921
N-H: CC(=O)[N]c1nc(C(C)(C)C)cs1 + [H] | 4.091
C-H: [CH2]C(=O)Nc1nc(C(C)(C)C)cs1 + [H] | 4.238
C-H: [CH2]C(C)(C)c1csc(NC(C)=O)n1 + [H] | 4.458
C-C: CC(=O)Nc1n[c]cs1 + C[C](C)C | 4.515
C-N: CC([NH])=O + CC(C)(C)c1cs[c]n1 | 4.861
C-H: CC(=O)Nc1nc(C(C)(C)C)[c]s1 + [H] | 5.114

### C=C(C)CSC(C)=O

C-S: [CH2]C(=C)C + CC(=O)[S] | 2.818
C-S: C=C(C)C[S] + C[C]=O | 3.292
C-C: C=C(C)CS[C]=O + [CH3] | 3.620
C-H: C=C(C)[CH]SC(C)=O + [H] | 3.677
C-H: [CH2]C(=C)CSC(C)=O + [H] | 3.872
C-C: C=[C]C + [CH2]SC(C)=O | 4.046
C-H: [CH2]C(=O)SCC(=C)C + [H] | 4.212
C-C: C=[C]CSC(C)=O + [CH3] | 4.337
C-H: [CH]=C(C)CSC(C)=O + [H] | 4.869